Computed enthalpies of isomers (isolated molecules, 298.15 K):

**C5H9BO4 (±0.8 kJ/mol)**

isomer: relative enthalpy (kJ/mol)
CC(=O)C[C@@H]1O[C@@H]1B(O)O: 3.5
CC(=O)C[C@@H]1O[C@H]1B(O)O: 0.0

**C17H33NSSi (±1.3 kJ/mol)**

C[C@@H]1CC[C@H]2[C@@H](C1)[C@H]([Si](C)(C)C)C[C@@H]1S[C@@H](CN)C[C@@H]21: 31.9
C[C@@H]1CC[C@@H]2[C@H]3C[C@@H](CN)S[C@@H]3C[C@H]([Si](C)(C)C)[C@H]2C1: 4.5
C[C@@H]1CC[C@H]2[C@@H]3C[C@H](CN)S[C@@H]3C[C@H]([Si](C)(C)C)[C@H]2C1: 3.6
C[C@@H]1CC[C@@H]2[C@@H](C1)[C@H]([Si](C)(C)C)C[C@H]1S[C@H](CN)C[C@@H]21: 0.0

**C15H27N3O4S2 (±4 kJ/mol)**

Cc1ccc(NS(=O)(=O)[C@@]2(S(C)(=O)=O)CCCCC[C@H]2N(C)C)[nH]1: 167.5
C[C@@H]1C[C@@H]2NCS[C@@H]2[C@H](C(=O)N[C@@H]2CCCCCO2)[C@H]1S(N)(=O)=O: 0.0

**C6H9N3O2 (±2 kJ/mol)**

N#C[C@@H]1CCN(C=O)[C@H]1NO: 206.8
CC(=O)N[C@@H](C)c1conn1: 170.3
CN(C)c1cc(C(N)=O)no1: 155.6
COC(=O)c1c[nH]nc1CN: 77.4
NC(=O)CCOc1ncc[nH]1: 18.2
CCNC(=O)c1ncc(O)[nH]1: 0.0

**C7H8F2O4 (±1 kJ/mol)**

CC(=O)O[C@@H]1COC(=O)[C@@H]1C(F)F: 5.6
CC(=O)O[C@@H]1COC(=O)[C@H]1C(F)F: 0.0

**C11H11N3 (±1 kJ/mol)**

N#CC/N=C\C=C/c1ccc(N)cc1: 23.9
N#CC/N=C\C=C\c1ccc(N)cc1: 9.5
N#CC/N=C/C=C\c1ccc(N)cc1: 5.9
N#CC/N=C/C=C/c1ccc(N)cc1: 0.0

**C8H14N2O3 (±1 kJ/mol)**

O=[N+]([O-])C[C@@]12CCN[C@H]1COCC2: 20.1
O=[N+]([O-])C[C@@]12CCN[C@@H]1COCC2: 0.0

**C10H19N (±2 kJ/mol)**

CN(C)CC=C=CC(C)(C)C: 97.7
C=C[C@@H](C)C[C@@H](C=C)N(C)C: 79.6
CC(C)(C)[C@@H]1N[C@H]1C1CCC1: 65.2
N[C@@H](CC1CCC1)C1CCC1: 63.4
C=CC/C=C/N(C)CC(C)C: 50.8
C=C/C=C/N(C)CC(C)(C)C: 20.5
CN(C)/C=C/C=C/C(C)(C)C: 19.6
CC(C)(C)C(=N)CC1CCC1: 0.0